Bond dissociation enthalpy by substituent, calculated (isolated molecules, 298.15 K, ±0.02 eV):

substituent	molecule	product	bond dissociation enthalpy (eV)
H	C1=C(C2CCC2)CCC1	[C]1=C(C2CCC2)CCC1 + [H]	4.940
carboxymethyl	O=C(O)CC1CCC=C1C1CCC1	O=C(O)CC1CC[C]=C1C1CCC1 + [H]	4.928
hydroxy	OC1CCC=C1C1CCC1	OC1CC[C]=C1C1CCC1 + [H]	4.917
4-methylphenyl	Cc1ccc(C2CCC=C2C2CCC2)cc1	Cc1ccc(C2CC[C]=C2C2CCC2)cc1 + [H]	4.924
methylthio	CSC1CCC=C1C1CCC1	CSC1CC[C]=C1C1CCC1 + [H]	4.924
trimethylsilyl	C[Si](C)(C)C1CCC=C1C1CCC1	C[Si](C)(C)C1CC[C]=C1C1CCC1 + [H]	4.936